Vibrations of S=C(CCl)c1cccs1, C6H5ClS2, calculated (gas phase, harmonic):

Frequencies (harmonic, cm-1): 53, 72, 122, 167, 212, 305, 393, 447, 505, 566, 622, 664, 732, 758, 762, 855, 867, 884, 928, 1002, 1080, 1101, 1154, 1215, 1265, 1294, 1325, 1402, 1448, 1484, 1548, 3091, 3179, 3220, 3232, 3251
Zero-point energy: 246 kJ/mol
Entropy at 298.15 K (vibrations below 60 cm^-1 counted as 60): 397.8 J/(mol K)
Rotational constants (GHz): 1.443, 0.796, 0.544